**Calculated deprotonation enthalpies (isolated molecules, 298.15 K, ±0.02 eV)**

C=CCC=CC(=O)CF:

ion formed,atom,deprotonation enthalpy (eV)
C=CCC=CC(=O)[CH-]F,C,15.555

C=CCC=CC(=O)CS:

ion formed,atom,deprotonation enthalpy (eV)
C=CCC=CC(=O)C[S-],S,14.836
C=CCC=CC(=O)[CH-]S,C,15.150